Tautomeric equilibria (computed, gas phase, 298.15 K, machine-learned potential, ±1.7 kJ/mol)

| tautomer A | tautomer B | ΔH (A to B) (kJ/mol) | ΔG (A to B) (kJ/mol) | B at equilibrium (%) |
| --- | --- | --- | --- | --- |
| OCC1=C(O)CCC(Br)C1 | O=C1CCC(Br)CC1CO | -39 | -37 | >99 |
| OCC1CC(Br)CC=C1O | O=C1CCC(Br)CC1CO | -46 | -44 | >99 |
| OC1=CCC(Br)CC1Cc1ccccc1 | O=C1CCC(Br)CC1Cc1ccccc1 | -41 | -42 | >99 |
| OC1=C(Cc2ccccc2)CC(Br)CC1 | O=C1CCC(Br)CC1Cc1ccccc1 | -37 | -37 | >99 |
| OC1=CCC(Br)CC1Cl | O=C1CCC(Br)CC1Cl | -33 | -34 | >99 |
| OC1=C(Cl)CC(Br)CC1 | O=C1CCC(Br)CC1Cl | -20 | -20 | >99 |
| OC1=CC(Br)CCC1O | O=C1CCC(Br)CC1O | -41 | -41 | >99 |
| OC1=CCC(Br)CC1O | O=C1CCC(Br)CC1O | -48 | -49 | >99 |
| O=C1CC(Br)CCC1O | O=C1CCC(Br)CC1O | -2 | -1 | 63 |
| OC1=C(O)CC(Br)CC1 | O=C1CCC(Br)CC1O | -38 | -35 | >99 |
| OC1=CCC(Br)CC1S | O=C1CCC(Br)CC1S | -35 | -36 | >99 |
| OC1CCC(Br)CC1=S | O=C1CCC(Br)CC1S | -36 | -37 | >99 |
| OC1CCC(Br)C=C1S | O=C1CCC(Br)CC1S | -46 | -45 | >99 |
| OC1=C(S)CC(Br)CC1 | O=C1CCC(Br)CC1S | -18 | -17 | >99 |
| O=[N+]([O-])C1=C(O)CCC(Br)C1 | O=C1CCC(Br)CC1[N+](=O)[O-] | 9 | 6 | 10 |
| O=[N+]([O-])C1CC(Br)CC=C1O | O=C1CCC(Br)CC1[N+](=O)[O-] | -27 | -28 | >99 |
| [O-][N+](O)=C1CC(Br)CC=C1O | O=C1CCC(Br)CC1[N+](=O)[O-] | -51 | -52 | >99 |
| O=C1CCC(Br)CC1=[N+]([O-])O | O=C1CCC(Br)CC1[N+](=O)[O-] | -6 | -10 | 98 |